Tautomers (calculated, isolated molecules, 298.15 K, ±0.4 kcal/mol)

{"tautomer_a": "COC(=O)NC(=O)NF", "tautomer_b": "COC(O)=NC(O)=NF", "delta_h_a_to_b_kcal_per_mol": 14.9, "delta_g_a_to_b_kcal_per_mol": 15.5}
{"tautomer_a": "COC(=O)NC(=O)NF", "tautomer_b": "COC(=O)NC(O)=NF", "delta_h_a_to_b_kcal_per_mol": 5.2, "delta_g_a_to_b_kcal_per_mol": 5.4}
{"tautomer_a": "COC(=O)NC(=O)NF", "tautomer_b": "COC(=O)N=C(O)NF", "delta_h_a_to_b_kcal_per_mol": 11.0, "delta_g_a_to_b_kcal_per_mol": 11.5}
{"tautomer_a": "COC(=O)NC(=O)NF", "tautomer_b": "COC(O)=NC(=O)NF", "delta_h_a_to_b_kcal_per_mol": 11.1, "delta_g_a_to_b_kcal_per_mol": 11.7}
{"tautomer_a": "CS(=O)(=O)C1CC(C(N)=O)CCC1=O", "tautomer_b": "CS(=O)(=O)C1CC(=C(N)O)CC=C1O", "delta_h_a_to_b_kcal_per_mol": 30.3, "delta_g_a_to_b_kcal_per_mol": 30.9}
{"tautomer_a": "CS(=O)(=O)C1CC(C(N)=O)CCC1=O", "tautomer_b": "CS(=O)(=O)C1CC(C(=N)O)CC=C1O", "delta_h_a_to_b_kcal_per_mol": 19.9, "delta_g_a_to_b_kcal_per_mol": 20.5}
{"tautomer_a": "CS(=O)(=O)C1CC(C(N)=O)CCC1=O", "tautomer_b": "CS(=O)(=O)C1=C(O)CCC(C(=N)O)C1", "delta_h_a_to_b_kcal_per_mol": 15.0, "delta_g_a_to_b_kcal_per_mol": 15.7}
{"tautomer_a": "CS(=O)(=O)C1CC(C(N)=O)CCC1=O", "tautomer_b": "CS(=O)(=O)C1CC(C(=N)O)CCC1=O", "delta_h_a_to_b_kcal_per_mol": 12.4, "delta_g_a_to_b_kcal_per_mol": 12.9}
{"tautomer_a": "CC1COC([N+](=O)[O-])C1", "tautomer_b": "CC1C=C([NH+]([O-])O)OC1", "delta_h_a_to_b_kcal_per_mol": 37.8, "delta_g_a_to_b_kcal_per_mol": 37.3}
{"tautomer_a": "CC1COC([N+](=O)[O-])C1", "tautomer_b": "CC1COC(=[N+]([O-])O)C1", "delta_h_a_to_b_kcal_per_mol": 14.9, "delta_g_a_to_b_kcal_per_mol": 14.7}
{"tautomer_a": "CSC1CC(=O)N1", "tautomer_b": "CSC1C=C(O)N1", "delta_h_a_to_b_kcal_per_mol": 30.8, "delta_g_a_to_b_kcal_per_mol": 30.9}
{"tautomer_a": "CSC1CC(=O)N1", "tautomer_b": "CSC1CC(O)=N1", "delta_h_a_to_b_kcal_per_mol": 15.2, "delta_g_a_to_b_kcal_per_mol": 15.4}
{"tautomer_a": "CSC(CCC(=O)O)=NO", "tautomer_b": "CSC(CCC(=O)O)N=O", "delta_h_a_to_b_kcal_per_mol": 17.7, "delta_g_a_to_b_kcal_per_mol": 17.7}
{"tautomer_a": "CSC(CCC(=O)O)=NO", "tautomer_b": "CSC(CC=C(O)O)N=O", "delta_h_a_to_b_kcal_per_mol": 40.2, "delta_g_a_to_b_kcal_per_mol": 40.7}
{"tautomer_a": "CSC(CCC(=O)O)=NO", "tautomer_b": "CSC(CC=C(O)O)=NO", "delta_h_a_to_b_kcal_per_mol": 21.9, "delta_g_a_to_b_kcal_per_mol": 22.8}
{"tautomer_a": "CC1CC(S(C)(=O)=O)C(=O)O1", "tautomer_b": "CC1CC(S(C)(=O)=O)=C(O)O1", "delta_h_a_to_b_kcal_per_mol": 15.2, "delta_g_a_to_b_kcal_per_mol": 15.2}